Computed bond dissociation enthalpy by substituent (gas phase, 298.15 K, ±2 kJ/mol)

substituent	molecule	product	bond dissociation enthalpy (kJ/mol)
nitro	O=C(CN[N+](=O)[O-])C[N+](=O)[O-]	O=C([CH]N[N+](=O)[O-])C[N+](=O)[O-] + [H]	345
ethynyl	C#CCC(=O)CN[N+](=O)[O-]	C#CCC(=O)[CH]N[N+](=O)[O-] + [H]	347
tert-butyl	CC(C)(C)CC(=O)CN[N+](=O)[O-]	CC(C)(C)CC(=O)[CH]N[N+](=O)[O-] + [H]	348
H	CC(=O)CN[N+](=O)[O-]	CC(=O)[CH]N[N+](=O)[O-] + [H]	350
methylthio	CSCC(=O)CN[N+](=O)[O-]	CSCC(=O)[CH]N[N+](=O)[O-] + [H]	351
acetoxy	CC(=O)OCC(=O)CN[N+](=O)[O-]	CC(=O)OCC(=O)[CH]N[N+](=O)[O-] + [H]	352
methylsulfonyl	CS(=O)(=O)CC(=O)CN[N+](=O)[O-]	CS(=O)(=O)CC(=O)[CH]N[N+](=O)[O-] + [H]	359
dimethylamino	CN(C)CC(=O)CN[N+](=O)[O-]	CN(C)CC(=O)[CH]N[N+](=O)[O-] + [H]	361